Relaxed molecules, computed positions (Å). Atoms in the order of the SMILES, hydrogens last

atom x y z
C1 2.814 0.260 0.848
C2 1.571 0.303 1.325
C3 0.506 -0.696 0.983
C4 -0.023 -1.383 2.253
C5 -0.660 -0.435 3.170
N6 -1.157 0.342 3.868
C7 -0.640 -0.042 0.208
C8 -0.227 0.425 -1.188
N9 0.152 -0.739 -1.981
C10 -1.307 1.299 -1.771
C11 -1.959 1.079 -2.910
H12 3.546 1.008 1.118
H13 3.126 -0.525 0.171
H14 1.279 1.105 1.997
H15 0.943 -1.473 0.355
H16 0.792 -1.875 2.784
H17 -0.758 -2.144 1.988
H18 -1.031 0.805 0.778
H19 -1.464 -0.755 0.101
H20 0.673 1.037 -1.077
H21 0.522 -0.449 -2.877
H22 -0.669 -1.301 -2.175
H23 -1.558 2.174 -1.181
H24 -1.743 0.225 -3.538
H25 -2.729 1.756 -3.250

SMILES: C=C[C@@H](CC#N)C[C@@H](N)C=C

---

atom x y z
C1 1.280 -0.123 -0.524
N2 0.052 0.672 -0.572
O3 0.100 1.742 -1.286
C4 -0.999 0.316 0.110
N5 -1.014 -0.828 0.915
H6 1.949 0.301 0.222
H7 1.048 -1.157 -0.287
H8 1.730 -0.031 -1.506
H9 -1.876 0.928 -0.024
H10 -0.339 -0.818 1.666
H11 -1.931 -1.003 1.290

SMILES: C/[N+]([O-])=C\N